A relaxed molecule: computed positions (bohr); atoms in no particular order

atom x y z
C1 -0.824 0.351 -4.894
F2 -2.225 -0.257 -9.072
H3 4.808 -0.857 2.069
F4 -4.887 1.294 -6.422
H5 -4.468 3.749 4.896
C6 0.106 2.087 -3.155
F7 -1.817 3.585 -7.782
C8 -0.349 -2.215 -4.595
H9 0.196 -4.125 3.157
C10 3.368 -2.229 1.524
C11 -0.707 3.792 6.464
H12 2.727 -3.595 5.256
C13 1.050 -3.050 -2.538
C14 0.292 -0.411 4.652
H15 -0.251 4.081 -3.407
H16 -3.380 -0.697 2.930
F17 4.609 -4.480 0.985
C18 -2.429 1.246 -7.050
H19 -1.058 -3.551 -5.966
C20 1.603 -2.742 3.753
C21 1.981 -1.327 -0.783
C22 1.515 1.244 -1.109
C23 -2.676 2.803 5.125
H24 -0.628 5.558 7.471
S25 1.842 1.798 6.472
H26 2.246 2.592 0.242
H27 1.443 -5.039 -2.305
C28 -2.095 0.395 4.081

Bonds of each atom but hydrogen, with their lengths:
C1: C6 2.627, C8 2.627, C18 2.833
F2: C18 2.528
F4: C18 2.537
C6: C1 2.627, H15 2.041, C22 2.623
F7: C18 2.526
C8: C1 2.627, C13 2.624, H19 2.041
C10: H3 2.062, F17 2.626, C20 2.889, C21 2.839
C11: C23 2.578, H24 2.034, S25 3.236
C13: C8 2.624, C21 2.630, H27 2.041
C14: C20 2.821, S25 3.255, C28 2.583
F17: C10 2.626
C18: C1 2.833, F2 2.528, F4 2.537, F7 2.526
C20: H9 2.061, C10 2.889, H12 2.062, C14 2.821
C21: C10 2.839, C13 2.630, C22 2.633
C22: C6 2.623, C21 2.633, H26 2.044
C23: H5 2.039, C11 2.578, C28 2.688
S25: C11 3.236, C14 3.255
C28: C14 2.583, H16 2.042, C23 2.688

Aromatic bonds: C1:C6, C1:C8, C6:C22, C8:C13, C11:C23, C11:S25, C13:C21, C14:S25, C14:C28, C21:C22, C23:C28

SMILES: F[C@H](Cc1cccs1)c1ccc(C(F)(F)F)cc1

Atoms in the order of the SMILES: F17, C10, C20, C14, C28, C23, C11, S25, C21, C22, C6, C1, C18, F7, F2, F4, C8, C13